Conformers, computed (gas phase, atoms numbered as in the SMILES, hydrogens last, machine-learned potential, ±0.004 eV):

**N#C[C@@H]1CCNCN1CCc1ccn(C(=O)O)c1**

| conformer | shape | ΔE (eV) |
| --- | --- | --- |
| 1 | C7-N8-C9-C10 175°; N8-C9-C10-C11 -51°; C9-C10-C11-C12 -55°; C13-N14-C15-O16 0°; N14-C15-O17-H33 180°; C2 on C3 axial; C9 on N8 equatorial | 0.000 |
| 2 | C7-N8-C9-C10 159°; N8-C9-C10-C11 73°; C9-C10-C11-C12 52°; C13-N14-C15-O16 180°; N14-C15-O17-H33 180°; C2 on C3 axial; C9 on N8 equatorial | 0.002 |
| 3 | C7-N8-C9-C10 139°; N8-C9-C10-C11 63°; C9-C10-C11-C12 71°; C13-N14-C15-O16 0°; N14-C15-O17-H33 -180°; C2 on C3 axial; C9 on N8 equatorial | 0.014 |
| 4 | C7-N8-C9-C10 -78°; N8-C9-C10-C11 -175°; C9-C10-C11-C12 68°; C13-N14-C15-O16 0°; N14-C15-O17-H33 180°; C2 on C3 equatorial; C9 on N8 equatorial | 0.085 |
| 5 | C7-N8-C9-C10 68°; N8-C9-C10-C11 176°; C9-C10-C11-C12 -67°; C13-N14-C15-O16 -180°; N14-C15-O17-H33 -180°; C2 on C3 equatorial; C9 on N8 equatorial | 0.093 |

**N#C[C@@H]1CCNc2ccccc21**

| conformer | shape | ΔE (eV) |
| --- | --- | --- |
| 1 | differs in other angles | 0.000 |
| 2 | differs in other angles | 0.058 |